Calculated positions (Å), relaxed molecules. Atoms in no particular order

Positions:
H1 -3.351 1.922 -0.121
Cl2 3.082 -1.950 -3.631
H3 2.137 0.613 -2.867
H4 -2.017 1.820 -1.255
H5 -0.039 -2.790 -0.027
C6 -0.611 1.013 1.255
C7 -2.300 -0.007 -0.071
C8 0.741 0.254 -1.266
H9 -2.443 -0.557 -0.998
C10 1.341 -2.438 -1.622
C11 0.115 -0.696 -0.458
C12 1.580 0.253 2.383
H13 0.562 2.169 2.666
H14 -1.308 3.033 1.108
C15 -0.923 -0.302 0.574
C16 -1.381 2.001 0.790
C17 0.430 -2.040 -0.651
O18 0.486 0.149 3.293
H19 0.527 1.304 -1.122
C20 1.944 -1.471 -2.415
C21 1.653 -0.126 -2.245
H22 -0.998 -1.110 1.302
H23 -3.083 -0.306 0.626
H24 1.586 -3.480 -1.764
C25 0.437 1.166 2.276
H26 1.675 -0.565 1.681
H27 2.503 0.621 2.816
C28 -2.347 1.519 -0.256

Bonds of each atom but hydrogen, with their lengths:
Cl2: C20 1.733
C6: C15 1.513, C16 1.336, C25 1.471
C7: H9 1.087, C15 1.549, H23 1.090, C28 1.538
C8: C11 1.395, H19 1.081, C21 1.391
C10: C17 1.390, C20 1.388, H24 1.080
C11: C8 1.395, C15 1.516, C17 1.394
C12: O18 1.427, C25 1.467, H26 1.082, H27 1.084
C15: C6 1.513, C7 1.549, C11 1.516, H22 1.090
C16: C6 1.336, H14 1.082, C28 1.503
C17: H5 1.083, C10 1.390, C11 1.394
O18: C12 1.427, C25 1.439
C20: Cl2 1.733, C10 1.388, C21 1.387
C21: H3 1.080, C8 1.391, C20 1.387
C25: C6 1.471, C12 1.467, H13 1.083, O18 1.439
C28: H1 1.090, H4 1.094, C7 1.538, C16 1.503

Double bond: C6=C16
Aromatic bonds: C8:C11, C8:C21, C10:C17, C10:C20, C11:C17, C20:C21

SMILES: Clc1ccc([C@@H]2CCC=C2[C@@H]2CO2)cc1

Atoms in the order of the SMILES: Cl2, C20, C21, C8, C11, C15, C7, C28, C16, C6, C25, C12, O18, C17, C10


Positions:
H1 -0.427 -2.877 0.644
H2 -1.732 0.478 1.215
H3 -0.813 0.816 2.689
C4 -0.542 0.225 -1.890
C5 0.410 0.224 1.043
Si6 -0.780 2.749 1.197
H7 0.336 3.407 1.898
H8 -1.846 -1.941 0.175
H9 -0.990 -2.901 -1.029
C10 -0.858 -2.267 -0.151
H11 1.875 -1.961 -1.976
H12 -2.055 3.372 1.607
N13 1.511 0.364 1.691
H14 2.272 -0.124 1.220
H15 0.079 1.083 -2.148
H16 2.604 -0.533 -1.248
H17 -1.520 0.602 -1.588
H18 -0.614 2.939 -0.258
C19 1.939 -1.376 -1.056
H20 -0.682 -0.374 -2.792
Si21 0.239 -0.806 -0.544
H22 2.401 -2.010 -0.299
C23 -0.807 0.914 1.602

Bonds of each atom but hydrogen, with their lengths:
C4: H15 1.090, H17 1.091, H20 1.092, Si21 1.867
C5: N13 1.285, Si21 1.900, C23 1.507
Si6: H7 1.473, H12 1.477, H18 1.477, C23 1.879
C10: H1 1.091, H8 1.090, H9 1.091, Si21 1.869
N13: C5 1.285, H14 1.019
C19: H11 1.092, H16 1.091, Si21 1.865, H22 1.090
Si21: C4 1.867, C5 1.900, C10 1.869, C19 1.865
C23: H2 1.093, H3 1.091, C5 1.507, Si6 1.879

Double bond: C5=N13

SMILES: C[Si](C)(C)C(=N)C[SiH3]

Atoms in the order of the SMILES: C19, Si21, C10, C4, C5, N13, C23, Si6


Positions:
C1 -2.733 1.300 0.233
O2 1.606 1.749 1.114
F3 0.106 -1.873 0.871
C4 1.649 0.648 0.659
S5 -1.546 0.541 -1.893
C6 0.949 -1.467 -0.146
H7 -3.846 1.316 -1.667
C8 -1.413 0.950 0.623
H9 3.084 -1.588 -0.474
C10 2.379 -1.507 0.353
C11 0.753 0.021 -0.409
H12 1.243 0.244 -1.363
H13 -1.035 1.029 1.631
H14 -3.486 1.668 0.911
C15 -2.948 1.125 -1.104
O16 2.586 -0.262 1.032
H17 2.538 -2.312 1.063
H18 0.764 -2.102 -1.009
C19 -0.651 0.518 -0.424

Bonds of each atom but hydrogen, with their lengths:
C1: C8 1.420, H14 1.078, C15 1.365
O2: C4 1.192
F3: C6 1.382
C4: O2 1.192, C11 1.529, O16 1.358
S5: C15 1.711, C19 1.720
C6: F3 1.382, C10 1.515, C11 1.524, H18 1.087
C8: C1 1.420, H13 1.079, C19 1.365
C10: C6 1.515, H9 1.090, O16 1.433, H17 1.085
C11: C4 1.529, C6 1.524, H12 1.095, C19 1.489
C15: C1 1.365, S5 1.711, H7 1.077
O16: C4 1.358, C10 1.433
C19: S5 1.720, C8 1.365, C11 1.489

Double bond: O2=C4
Aromatic bonds: C1:C8, C1:C15, S5:C15, S5:C19, C8:C19

C6 [C@@H]: H18, F3, C11 clockwise seen from C10

SMILES: O=C1OC[C@@H](F)[C@H]1c1cccs1

Atoms in the order of the SMILES: O2, C4, O16, C10, C6, F3, C11, C19, C8, C1, C15, S5


Positions:
C1 2.150 -0.575 0.152
C2 -1.163 -0.306 -1.387
N3 -1.886 1.818 1.528
O4 2.773 -0.122 1.086
H5 -2.875 0.728 -0.606
H6 -0.935 0.518 -2.070
C7 2.633 -1.724 -0.682
N8 -1.181 1.138 0.534
H9 2.608 -1.459 -1.738
H10 0.684 1.379 1.446
O11 -3.088 1.942 1.365
C12 0.097 0.596 0.984
H13 1.959 -2.569 -0.558
H14 -0.054 -0.208 1.712
H15 1.046 0.898 -0.911
O16 0.041 -0.896 -0.931
H17 -2.326 -0.628 0.398
H18 -1.707 -1.077 -1.925
O19 -1.237 2.275 2.451
H20 3.640 -1.991 -0.375
C21 -2.000 0.204 -0.233
C22 0.819 0.058 -0.238

Bonds of each atom but hydrogen, with their lengths:
C1: O4 1.211, C7 1.500, C22 1.525
C2: H6 1.094, O16 1.416, H18 1.086, C21 1.514
N3: N8 1.396, O11 1.219, O19 1.217
O4: C1 1.211
C7: C1 1.500, H9 1.089, H13 1.088, H20 1.086
N8: N3 1.396, C12 1.459, C21 1.460
O11: N3 1.219
C12: N8 1.459, H10 1.082, H14 1.095, C22 1.518
O16: C2 1.416, C22 1.413
O19: N3 1.217
C21: C2 1.514, H5 1.086, N8 1.460, H17 1.094
C22: C1 1.525, C12 1.518, H15 1.100, O16 1.413

Double bonds: C1=O4, N3=O19

SMILES: CC(=O)[C@@H]1CN([N+](=O)[O-])CCO1

Atoms in the order of the SMILES: C7, C1, O4, C22, C12, N8, N3, O19, O11, C21, C2, O16


Positions:
N1 -0.137 1.062 0.997
B2 1.768 1.969 -0.278
H3 -1.135 -2.709 -0.966
O4 1.852 3.072 0.508
H5 1.183 3.064 1.198
H6 -2.778 -1.794 1.462
H7 -3.005 -3.340 0.468
C8 -1.442 -2.075 -0.145
C9 0.683 0.872 -0.013
H10 0.879 -0.773 -1.532
O11 -0.994 -0.026 1.026
C12 -0.668 -0.861 0.017
C13 0.385 -0.349 -0.676
O14 2.625 1.791 -1.314
C15 -2.466 -2.421 0.640
H16 3.250 2.516 -1.391

Bonds of each atom but hydrogen, with their lengths:
N1: C9 1.315, O11 1.385
B2: O4 1.357, C9 1.566, O14 1.356
O4: B2 1.357, H5 0.961
C8: H3 1.082, C12 1.449, C15 1.336
C9: N1 1.315, B2 1.566, C13 1.421
O11: N1 1.385, C12 1.350
C12: C8 1.449, O11 1.350, C13 1.361
C13: C9 1.421, H10 1.075, C12 1.361
O14: B2 1.356, H16 0.960
C15: H6 1.080, H7 1.079, C8 1.336

Double bond: C8=C15
Aromatic bonds: N1:C9, N1:O11, C9:C13, O11:C12, C12:C13

SMILES: C=Cc1cc(B(O)O)no1

Atoms in the order of the SMILES: C15, C8, C12, C13, C9, B2, O14, O4, N1, O11


Positions:
C1 0.323 -0.988 -0.537
H2 -1.176 1.973 2.447
H3 0.320 -0.492 -2.611
H4 -1.276 -0.598 -1.894
C5 -0.416 -2.441 -2.388
S6 0.991 2.291 1.444
O7 0.394 0.306 -0.179
N8 0.728 -1.923 0.211
C9 -0.776 2.581 1.639
C10 0.954 0.544 1.123
H11 0.593 -2.828 -0.229
H12 -1.303 2.370 0.712
H13 0.359 0.014 1.866
C14 -0.293 -1.067 -1.918
H15 1.975 0.170 1.157
H16 -0.899 3.632 1.888
N17 -0.500 -3.543 -2.725

Bonds of each atom but hydrogen, with their lengths:
C1: O7 1.344, N8 1.264, C14 1.514
C5: C14 1.457, N17 1.155
S6: C9 1.801, C10 1.777
O7: C1 1.344, C10 1.437
N8: C1 1.264, H11 1.015
C9: H2 1.087, S6 1.801, H12 1.087, H16 1.087
C10: S6 1.777, O7 1.437, H13 1.089, H15 1.088
C14: C1 1.514, H3 1.089, H4 1.089, C5 1.457
N17: C5 1.155

Double bond: C1=N8
Triple bond: C5#N17

SMILES: CSCOC(=N)CC#N

Atoms in the order of the SMILES: C9, S6, C10, O7, C1, N8, C14, C5, N17


Positions:
H1 2.777 0.868 5.080
H2 0.596 -2.048 -0.197
C3 -0.507 -0.188 -0.199
H4 -1.666 1.487 -0.919
H5 -1.565 -0.537 2.285
C6 1.866 1.193 2.440
H7 -1.057 -2.652 -1.775
C8 0.073 0.218 1.132
C9 -0.707 1.016 -1.144
H10 -2.271 -0.765 -2.392
H11 1.162 0.980 5.780
C12 -1.261 -0.773 -2.814
C13 -0.051 0.303 3.552
C14 -0.653 0.613 -2.621
H15 1.872 1.065 0.309
F16 -0.240 -1.092 -4.921
H17 -1.174 1.354 -3.232
C18 1.790 1.312 4.955
C19 1.189 0.928 3.633
H20 0.302 -2.266 -2.808
H21 -2.084 -0.375 -4.794
C22 -0.599 -0.048 2.321
H23 -0.597 0.085 4.461
H24 0.059 1.765 -0.946
C25 -0.411 -1.838 -2.102
F26 -1.976 -2.327 -4.436
C27 0.339 -1.254 -0.899
H28 1.282 -0.804 -1.219
H29 1.904 2.393 5.033
C30 -1.439 -1.086 -4.275
H31 -1.487 -0.636 0.002
H32 2.834 1.678 2.475
C33 1.320 0.846 1.213
H34 0.379 0.589 -2.974

Bonds of each atom but hydrogen, with their lengths:
C3: C8 1.508, C9 1.544, C27 1.530, H31 1.096
C6: C19 1.397, H32 1.083, C33 1.387
C8: C3 1.508, C22 1.391, C33 1.399
C9: C3 1.544, H4 1.092, C14 1.532, H24 1.089
C12: H10 1.095, C14 1.526, C25 1.537, C30 1.505
C13: C19 1.391, C22 1.392, H23 1.083
C14: C9 1.532, C12 1.526, H17 1.093, H34 1.091
F16: C30 1.362
C18: H1 1.089, H11 1.089, C19 1.502, H29 1.090
C19: C6 1.397, C13 1.391, C18 1.502
C22: H5 1.083, C8 1.391, C13 1.392
C25: H7 1.089, C12 1.537, H20 1.091, C27 1.533
F26: C30 1.362
C27: H2 1.091, C3 1.530, C25 1.533, H28 1.093
C30: C12 1.505, F16 1.362, H21 1.091, F26 1.362
C33: C6 1.387, C8 1.399, H15 1.082

Aromatic bonds: C6:C19, C6:C33, C8:C22, C8:C33, C13:C19, C13:C22

C12 [C@@H]: H10, C30, C25 clockwise seen from C14

SMILES: Cc1ccc([C@H]2CC[C@@H](C(F)F)CC2)cc1

Atoms in the order of the SMILES: C18, C19, C13, C22, C8, C3, C9, C14, C12, C30, F16, F26, C25, C27, C33, C6


Positions:
O1 0.520 -2.750 0.490
O2 1.436 -2.226 -1.760
H3 0.223 0.257 -1.316
H4 1.629 -0.556 1.322
H5 1.685 1.926 1.768
C6 0.114 2.350 0.324
C7 1.021 0.160 0.789
C8 -1.039 1.469 0.835
H9 -1.923 -2.285 -0.773
H10 0.075 2.422 -0.762
H11 -1.941 1.575 0.234
C12 0.270 -0.344 -0.418
H13 -1.073 -3.519 -1.747
C14 -1.130 -2.463 -1.494
H15 -1.293 1.732 1.863
H16 -1.266 -1.868 -2.392
C17 1.398 1.626 0.759
S18 0.423 -2.050 -0.761
H19 0.059 3.365 0.710
H20 -0.950 -0.724 1.397
H21 2.239 1.837 0.099
C22 -0.475 0.063 0.830

Bonds of each atom but hydrogen, with their lengths:
O1: S18 1.437
O2: S18 1.434
C6: C8 1.538, H10 1.089, C17 1.537, H19 1.087
C7: H4 1.080, C12 1.508, C17 1.514, C22 1.500
C8: C6 1.538, H11 1.089, H15 1.091, C22 1.515
C12: H3 1.082, C7 1.508, S18 1.747, C22 1.509
C14: H9 1.086, H13 1.087, H16 1.086, S18 1.766
C17: H5 1.091, C6 1.537, C7 1.514, H21 1.090
S18: O1 1.437, O2 1.434, C12 1.747, C14 1.766
C22: C7 1.500, C8 1.515, C12 1.509, H20 1.080

Double bonds: O1=S18, O2=S18

SMILES: CS(=O)(=O)[C@H]1[C@@H]2CCC[C@@H]21

Atoms in the order of the SMILES: C14, S18, O1, O2, C12, C22, C8, C6, C17, C7